Computed tautomers (isolated molecules, 298.15 K, ±1.5 kJ/mol)

tautomer A            tautomer B            ΔH (A to B) (kJ/mol)  ΔG (A to B) (kJ/mol)  B at equilibrium (%)
O=CCC=C[N+](=O)[O-]   [O-][N+](O)=C=CC=CO   182                   178                   <1
O=CCC=C[N+](=O)[O-]   O=CCC=C=[N+]([O-])O   159                   154                   <1
O=CCC=C[N+](=O)[O-]   O=[N+]([O-])C=CC=CO   5                     6                     7
CC(=O)c1cc[nH]c1      C=C(O)c1cc[nH]c1      55                    56                    <1
CC(=O)c1cc[nH]c1      CC(=O)C1C=CN=C1       91                    90                    <1
CC(=O)c1cc[nH]c1      CC(O)=C1C=CN=C1       87                    88                    <1
CC(=O)c1cc[nH]c1      C=C(O)C1C=CN=C1       140                   142                   <1
CC(=O)CO[N+](=O)[O-]  CC(O)=CO[N+](=O)[O-]  32                    33                    <1
CC(=O)CO[N+](=O)[O-]  C=C(O)CO[N+](=O)[O-]  47                    48                    <1
O=[N+]([O-])CP        [O-][N+](O)=CP        45                    45                    <1
Oc1ccoc1              O=C1C=COC1            -22                   -22                   >99
CS(=O)C1CC(=O)N1      CS(=O)C1C=C(O)N1      128                   129                   <1
CS(=O)C1CC(=O)N1      CS(=O)C1CC(O)=N1      58                    60                    <1
COCC(=O)CCl           COCC(O)=CCl           24                    25                    <1
COCC(=O)CCl           COC=C(O)CCl           22                    22                    <1
NCCCCC=O              NCCCC=CO              35                    34                    <1